Computed electron affinities of radicals (isolated molecules, 298.15 K, from a machine-learned potential, ±1.8 kJ/mol)

radical: anion, electron affinity (kJ/mol)
C=C(C)C=N[O]: C=C(C)C=N[O-], 172.5